**Calculated conformers (gas phase, atoms numbered as in the SMILES, hydrogens last, ±0.4 kJ/mol)**

**[SiH3]Cc1cccc(-c2cccs2)c1**

conformer: shape, energy above the lowest (kJ/mol)
- 1: Si1-C2-C3-C4 -94°; C6-C7-C8-C9 -27°, 0.0
- 2: Si1-C2-C3-C4 -86°; C6-C7-C8-C9 29°, 0.1
- 3: Si1-C2-C3-C4 96°; C6-C7-C8-C9 -149°, 0.2

**CC(=O)Oc1cccc2ccc([N+](=O)[O-])cc12**

- 1: C1-C2-O4-C5 -177°; C2-O4-C5-C6 -97°; C11-C12-N13-O14 179°, 0.0
- 2: C1-C2-O4-C5 1°; C2-O4-C5-C6 -93°; C11-C12-N13-O14 179°, 18.1

**C=C[C@H](CC(=O)O)C[C@@H](C=C)C(C)=O**

- 1: C1-C2-C3-C4 14°; C2-C3-C4-C5 166°; C3-C4-C5-O6 -9°; C4-C5-O7-H21 178°; C2-C3-C8-C9 -60°, 0.0
- 2: C1-C2-C3-C4 14°; C2-C3-C4-C5 166°; C3-C4-C5-O6 -13°; C4-C5-O7-H21 178°; C2-C3-C8-C9 -60°, 1.1
- 3: C1-C2-C3-C4 13°; C2-C3-C4-C5 156°; C3-C4-C5-O6 -6°; C4-C5-O7-H21 179°; C2-C3-C8-C9 -162°, 4.8
- 4: C1-C2-C3-C4 -105°; C2-C3-C4-C5 69°; C3-C4-C5-O6 36°; C4-C5-O7-H21 -178°; C2-C3-C8-C9 -60°, 6.9
- 5: C1-C2-C3-C4 -129°; C2-C3-C4-C5 173°; C3-C4-C5-O6 -14°; C4-C5-O7-H21 178°; C2-C3-C8-C9 79°, 7.5

**O=S(=O)(Nc1cccnc1)C1C[C@H]2CCCCCC[C@@H]2C1**

- 1: O1-S2-N4-C5 -170°; S2-N4-C5-C6 -55°; O1-S2-C11-C12 46°, 0.0
- 2: O1-S2-N4-C5 177°; S2-N4-C5-C6 55°; O1-S2-C11-C12 62°, 1.2
- 3: O1-S2-N4-C5 -173°; S2-N4-C5-C6 -59°; O1-S2-C11-C12 47°, 1.5
- 4: O1-S2-N4-C5 -44°; S2-N4-C5-C6 56°; O1-S2-C11-C12 46°, 3.9
- 5: O1-S2-N4-C5 -63°; S2-N4-C5-C6 -133°; O1-S2-C11-C12 -69°, 5.9

**O=S(=O)(Nc1cccnc1)[C@H]1C[C@@H]2CCCCCC[C@@H]2C1**

- 1: O1-S2-N4-C5 60°; S2-N4-C5-C6 -52°; O1-S2-C11-C12 70°, 0.0
- 2: O1-S2-N4-C5 172°; S2-N4-C5-C6 60°; O1-S2-C11-C12 -49°, 0.3
- 3: O1-S2-N4-C5 167°; S2-N4-C5-C6 -128°; O1-S2-C11-C12 -51°, 5.6
- 4: O1-S2-N4-C5 -58°; S2-N4-C5-C6 54°; O1-S2-C11-C12 171°, 6.7
- 5: O1-S2-N4-C5 -61°; S2-N4-C5-C6 -133°; O1-S2-C11-C12 173°, 12.1

**O=S(=O)(Nc1cccnc1)[C@@H]1C[C@@H]2CCCCCC[C@@H]2C1**

- 1: O1-S2-N4-C5 179°; S2-N4-C5-C6 52°; O1-S2-C11-C12 -178°, 0.0
- 2: O1-S2-N4-C5 -49°; S2-N4-C5-C6 53°; O1-S2-C11-C12 165°, 1.6
- 3: O1-S2-N4-C5 -63°; S2-N4-C5-C6 -134°; O1-S2-C11-C12 -70°, 3.1
- 4: O1-S2-N4-C5 -180°; S2-N4-C5-C6 134°; O1-S2-C11-C12 177°, 6.9
- 5: O1-S2-N4-C5 171°; S2-N4-C5-C6 58°; O1-S2-C11-C12 65°, 8.0